Calculated reaction enthalpies from bond strengths (gas phase, 298.15 K, bond dissociation enthalpies in kcal/mol, ±0.6 kcal/mol):

CSN1CC(C(F)(F)F)CC1=O + Br -> O=C1CC(C(F)(F)F)CN1Br + CS
Broken: N-S in CSN1CC(C(F)(F)F)CC1=O 72.6, Br-H in Br 87.2
Formed: N-Br in O=C1CC(C(F)(F)F)CN1Br 54.1, S-H in CS 86.1
ΔH = 159.8 - 140.2 = 19.6 kcal/mol